## Computed electron affinities of radicals (isolated molecules, 298.15 K, machine-learned potential, ±0.02 eV)

radical: anion, electron affinity (eV)
CN(C)CNS(=O)(=O)[CH]C(N)=O: CN(C)CNS(=O)(=O)[CH-]C(N)=O, 3.029
CN(C)C[N]S(=O)(=O)CC(N)=O: CN(C)C[N-]S(=O)(=O)CC(N)=O, 3.599
CN(C)CNS(=O)(=O)CC([NH])=O: CN(C)CNS(=O)(=O)CC([NH-])=O, 3.745